## Calculated conformers (gas phase, atoms numbered as in the SMILES, hydrogens last, ±0.1 kcal/mol)

### CC(C)(C)[SiH2]Cc1ccc(N)cc1

conformer: shape, relative energy (kcal/mol)
1: C1-C2-Si5-C6 -50°; C2-Si5-C6-C7 -54°; Si5-C6-C7-C8 110°; C9-C10-N11-H29 -28°, 0.00
2: C1-C2-Si5-C6 50°; C2-Si5-C6-C7 57°; Si5-C6-C7-C8 68°; C9-C10-N11-H29 156°, 0.01
3: C1-C2-Si5-C6 60°; C2-Si5-C6-C7 -180°; Si5-C6-C7-C8 -89°; C9-C10-N11-H29 156°, 0.60

### Cc1ccc([C@H](C#N)CCF)cc1

1: C4-C5-C6-C7 -140°; C5-C6-C9-C10 -60°; C6-C9-C10-F11 -58°, 0.00
2: C4-C5-C6-C7 33°; C5-C6-C9-C10 -174°; C6-C9-C10-F11 61°, 0.10
3: C4-C5-C6-C7 23°; C5-C6-C9-C10 62°; C6-C9-C10-F11 180°, 1.58
4: C4-C5-C6-C7 -151°; C5-C6-C9-C10 -176°; C6-C9-C10-F11 179°, 1.66
5: C4-C5-C6-C7 -133°; C5-C6-C9-C10 -61°; C6-C9-C10-F11 -177°, 1.96

### F[C@H]1CO[C@](F)(/N=C/c2ccnnn2)C1

1: O4-C5-N7-C8 122°; N7-C8-C9-C10 3°, 0.00
2: O4-C5-N7-C8 -11°; N7-C8-C9-C10 -5°, 0.24
3: O4-C5-N7-C8 117°; N7-C8-C9-C10 172°, 4.71

### F[C@H]1CO[C@](F)(/N=C\c2ccnnn2)C1

1: O4-C5-N7-C8 -31°; N7-C8-C9-C10 130°, 0.00
2: O4-C5-N7-C8 82°; N7-C8-C9-C10 -34°, 0.19
3: O4-C5-N7-C8 42°; N7-C8-C9-C10 36°, 0.68
4: O4-C5-N7-C8 150°; N7-C8-C9-C10 -122°, 2.13

### F[C@H]1CO[C@@](F)(/N=C/c2ccnnn2)C1

1: O4-C5-N7-C8 17°; N7-C8-C9-C10 2°, 0.00
2: O4-C5-N7-C8 -123°; N7-C8-C9-C10 -3°, 0.21
3: O4-C5-N7-C8 -118°; N7-C8-C9-C10 -165°, 5.64

### F[C@H]1CO[C@@](F)(/N=C\c2ccnnn2)C1

1: O4-C5-N7-C8 -43°; N7-C8-C9-C10 -34°, 0.00
2: O4-C5-N7-C8 -81°; N7-C8-C9-C10 34°, 0.06
3: O4-C5-N7-C8 23°; N7-C8-C9-C10 49°, 0.30
4: O4-C5-N7-C8 31°; N7-C8-C9-C10 -129°, 0.42